Relaxed molecules, computed positions (Å). Atoms in no particular order

atom  x (Å)   y (Å)   z (Å)
C1    -0.920  1.267   0.180
H2    -0.627  -2.102  -0.732
C3    -0.151  -0.970  1.041
H4    1.246   1.235   -0.816
H5    1.699   -1.631  -0.593
H6    -0.111  4.246   -1.844
C7    -0.657  2.434   -0.586
C8    0.012   -2.203  0.152
H9    -0.314  -3.084  0.702
H10   -1.140  -0.974  1.498
H11   -1.868  1.155   0.681
H12   0.595   -1.021  1.836
C13   0.012   0.303   0.286
O14   1.220   0.399   -0.331
C15   -0.349  3.390   -1.260
O16   1.354   -2.445  -0.215

SMILES: C#C/C=C(\O)CCO

---

atom  x (Å)   y (Å)   z (Å)
C1    -3.547  -1.665  -0.625
C2    1.416   1.450   -2.116
H3    -1.325  2.023   -0.043
C4    2.119   -1.856  2.009
H5    1.379   3.475   -2.754
C6    0.595   -1.913  3.692
C7    1.508   -0.760  1.409
C8    1.835   2.535   -3.069
O9    -1.787  -0.306  -1.399
H10   0.159   -0.581  -0.759
C11   -0.728  1.144   0.174
C12   -0.086  -0.817  3.179
H13   -0.081  0.325   -3.091
H14   -1.608  -1.586  0.227
H15   0.253   -2.387  4.602
C16   -2.296  -1.224  -0.528
C17   0.361   -0.226  1.995
C18   -0.376  0.926   1.447
H19   1.475   2.324   -4.075
H20   2.915   2.638   -3.065
O21   2.189   0.962   -1.321
C22   -0.519  0.237   -1.002
H23   1.933   -0.316  0.521
H24   -0.672  1.834   -2.435
H25   3.012   -2.282  1.569
H26   -0.717  1.644   2.186
C27   -0.019  0.985   -2.221
H28   -3.892  -2.422  0.058
H29   -0.961  -0.437  3.688
N30   1.684   -2.441  3.128
H31   -4.219  -1.286  -1.380

SMILES: C=CO[C@H](/C=C\c1ccncc1)CC(C)=O